## Reaction thermochemistry, calculated (isolated molecules, 298.15 K, from a machine-learned potential, ±0.6 kcal/mol)

reaction: ΔH (kcal/mol); ΔG (kcal/mol)
CC#CCNC(=O)CN + C -> CC#CCNC(C)=O + CN: 6.0; 3.1
CC#CCNC(=O)CN + O -> CC#CCN + NCC(=O)O: 6.4; 4.7
CC#CCNC(=O)CN + ClCl -> NCC(=O)NCC#CCCl + Cl: -23.9; -22.5
CC#CCNC(=O)CN + C -> CC#CCNC=O + CCN: 10.3; 8.1
CC(=O)CNC(=O)CN + [H][H] -> CC(O)CNC(=O)CN: -15.8; -5.5
CC(=O)CNC(=O)CN + CN -> CN=C(C)CNC(=O)CN + O: -0.6; 0.2
CC(=O)CNC(=O)CN + C -> CC=O + CCNC(=O)CN: 9.7; 8.1
CC(=O)CNC(=O)CN + C#N -> CC(O)(C#N)CNC(=O)CN: -12.7; 0.2
CC(N)C(=O)NCBr + N -> CC(N)C(=O)NCN + Br: 2.0; 2.6
CC(N)C(=O)NCBr + C -> CC(C)N + O=CNCBr: 12.0; 9.7
CC(N)C(=O)NCBr + ClCl -> CC(N)(Cl)C(=O)NCBr + Cl: -29.1; -28.3
CC(N)C(=O)NCBr + O -> CC(N)C(=O)O + NCBr: 4.3; 2.6
CC(N)C(=O)NCCO + C -> CC(=O)NCCO + CCN: 7.8; 4.7
CC(N)C(=O)NCCO + C -> CC + NCC(=O)NCCO: 5.7; 4.6
CC(N)C(=O)NCCO -> CC(N)C(=O)NCC=O + [H][H]: 19.3; 10.0
CC(N)C(=O)NCCO + ClCl -> CC(N)C(=O)NCC(O)Cl + Cl: -35.3; -34.3
CC(N)C(=O)NCN + ClCl -> NCNC(=O)C(N)CCl + Cl: -28.6; -27.9
CC(N)C(=O)NCN + O -> CC(N)C(=O)O + NCN: 8.6; 7.4
CC(N)C(=O)NCN + ClCl -> CC(N)C(=O)NC(N)Cl + Cl: -32.4; -31.5
CC(N)C(=O)NCO -> CC(N)C(=O)NC=O + [H][H]: 10.4; 1.6
CC(N)C(=O)NCO + C -> CC + NCC(=O)NCO: 5.7; 4.7
CC(N)C(=O)NCO + O -> CC(N)C(=O)O + NCO: 8.0; 6.1
CC(N)C(=O)NCO + ClCl -> CC(N)C(=O)NC(O)Cl + Cl: -32.3; -31.5